## Reaction enthalpies from bond strengths, computed (isolated molecules, 298.15 K, bond dissociation enthalpies in kJ/mol, ±1.9 kJ/mol)

CC(CS)C1CC1 + Br (hydrogen bromide) -> CC(C(S)Br)C1CC1 + [H][H] (hydrogen): ΔH 56.0 kJ/mol
  broken: C-H in CC(CS)C1CC1 393.2, Br-H in Br (hydrogen bromide) 364.7
  formed: C-Br in CC(C(S)Br)C1CC1 266.5, H-H in [H][H] (hydrogen) 435.4